Acidities (computed, gas phase, 298.15 K, machine-learned potential, ±2 kJ/mol)

CP(C)n1cnc(N)n1

ion formed	atom	deprotonation enthalpy (kJ/mol)
CP(C)n1cnc([NH-])n1	N	1535

CCCc1c[nH]cn1

ion formed	atom	deprotonation enthalpy (kJ/mol)
CCCc1c[n-]cn1	N	1461

NC(=O)NBr

ion formed	atom	deprotonation enthalpy (kJ/mol)
NC(=O)[N-]Br	N	1434
[NH-]C(=O)NBr	N	1473

CSc1cocc1CO

ion formed	atom	deprotonation enthalpy (kJ/mol)
CSc1cocc1C[O-]	O	1530

ONc1nnon1

ion formed	atom	deprotonation enthalpy (kJ/mol)
O[N-]c1nnon1	N	1415
[O-]Nc1nnon1	O	1459

C#CCCC(=N)C#CC

ion formed	atom	deprotonation enthalpy (kJ/mol)
[C-]#CCCC(=N)C#CC	C	1572